**Calculated enthalpies of homolysis of CC(C)=NO (gas phase, 298.15 K, some bonds left out, machine-learned potential, ±0.017 eV)**

bond  radicals formed                      enthalpy of homolysis (eV)
C-C   [CH3] (methyl radical) + C[C]=NO     4.209
N-O   CC(C)=[N] + [OH] (hydroxyl radical)  2.686
C-H   [CH2]C(C)=NO + [H] (hydrogen atom)   3.852